Calculated forces (±0.9 kJ/mol/Å), one bond to hydrogen stretched or pressed. Atoms in the order of the SMILES, hydrogens last

molecule	bond	relaxed length (Å)	length (Å)	force on H, away from its neighbour (kJ/mol/Å)	energy above the relaxed shape (kJ/mol)
CC#C[C@@H]1CC[C@@H]1c1ccco1	C6–H19	1.089	1.306	-381.1	51.0
C/N=C(/CCN)OC	C8–H20	1.084	1.193	-261.6	15.7